# Computed reaction thermochemistry (isolated molecules, 298.15 K, machine-learned potential, ±3 kJ/mol)

{"reaction": "Cc1ccc(CC(CO)N=O)cc1 + Cl -> Cc1ccc(CC(CCl)N=O)cc1 + O", "reaction_enthalpy_kj_per_mol": -23.1, "delta_g_kj_per_mol": -25.6}
{"reaction": "Cc1ccc(CC(CCl)N=O)cc1Cl + Cl -> Cc1ccc(CC(CCl)N=O)cc1 + ClCl", "reaction_enthalpy_kj_per_mol": 126.6, "delta_g_kj_per_mol": 121.1}
{"reaction": "Cc1ccc(CC(CCl)N=O)c([N+](=O)[O-])c1 + O -> Cc1ccc(CC(CCl)N=O)cc1 + O[N+](=O)[O-]", "reaction_enthalpy_kj_per_mol": 118.0, "delta_g_kj_per_mol": 109.5}
{"reaction": "Cc1ccc(CC(CCl)N=O)cc1[N+](=O)[O-] + O -> Cc1ccc(CC(CCl)N=O)cc1 + O[N+](=O)[O-]", "reaction_enthalpy_kj_per_mol": 118.0, "delta_g_kj_per_mol": 106.7}
{"reaction": "NC(=O)C(CCl)N=O -> N#CC(CCl)N=O + O", "reaction_enthalpy_kj_per_mol": 95.0, "delta_g_kj_per_mol": 46.2}
{"reaction": "CC#N + O=NCCCl -> N#CC(CCl)N=O + C", "reaction_enthalpy_kj_per_mol": 17.3, "delta_g_kj_per_mol": 21.0}
{"reaction": "N#CC(Cl)(CCl)N=O + Cl -> N#CC(CCl)N=O + ClCl", "reaction_enthalpy_kj_per_mol": 102.2, "delta_g_kj_per_mol": 98.9}
{"reaction": "CC(C#N)N=O + CCl -> N#CC(CCl)N=O + C", "reaction_enthalpy_kj_per_mol": -1.6, "delta_g_kj_per_mol": 3.9}